## Reaction thermochemistry (computed, isolated molecules, 298.15 K, from a machine-learned potential, ±0.6 kcal/mol)

reaction: type, ΔH (kcal/mol), ΔG (kcal/mol), log10 K
C=C (ethylene) + CC1CCCCC1F → C=CC1CCCCC1F + C (methane): reverse of the exchange of groups with methane, -4.1, -3.4, 2.5